# Bond strengths, computed (isolated molecules, 298.15 K, machine-learned potential, ±0.5 kcal/mol)

## C=CCC(CC=O)c1ccc(F)cc1

bond	radicals formed	bond dissociation enthalpy (kcal/mol)
C-F	C=CCC(CC=O)c1cc[c]cc1 + [F]	126.6
C-H	C=CCC(CC=O)c1c[c]c(F)cc1 + [H]	114.7
C-H	C=CCC(CC=O)c1[c]cc(F)cc1 + [H]	112.1
C-H	[CH]=CCC(CC=O)c1ccc(F)cc1 + [H]	111.2
C-H	C=[C]CC(CC=O)c1ccc(F)cc1 + [H]	107.9
C-C	C=CC[CH]CC=O + Fc1cc[c]cc1	102.3
C-C	[CH]=C + [CH2]C(CC=O)c1ccc(F)cc1	100.5
C-H	C=CCC([CH]C=O)c1ccc(F)cc1 + [H]	90.9
C-H	C=CCC(C[C]=O)c1ccc(F)cc1 + [H]	89.2
C-H	C=CC[C](CC=O)c1ccc(F)cc1 + [H]	87.4
C-H	C=C[CH]C(CC=O)c1ccc(F)cc1 + [H]	85.8
C-C	[CH2]C(CC=C)c1ccc(F)cc1 + [CH]=O	83.5
C-C	C=CC[CH]c1ccc(F)cc1 + [CH2]C=O	70.3
C-C	[CH2]C=C + O=CC[CH]c1ccc(F)cc1	63.0

## C=CCCC(CC=O)C(=O)O

bond	radicals formed	bond dissociation enthalpy (kcal/mol)
C-H	[CH]=CCCC(CC=O)C(=O)O + [H]	110.8
C-O	C=CCCC([C]=O)CC=O + [OH]	109.3
O-H	C=CCCC(CC=O)C([O])=O + [H]	108.8
C-H	C=[C]CCC(CC=O)C(=O)O + [H]	107.1
C-C	[CH]=C + [CH2]CC(CC=O)C(=O)O	100.4
C-H	C=CC[CH]C(CC=O)C(=O)O + [H]	100.1
C-H	C=CCCC([CH]C=O)C(=O)O + [H]	91.0
C-H	C=CCC[C](CC=O)C(=O)O + [H]	90.9
C-C	C=CCC[CH]CC=O + O=[C]O	90.7
C-H	C=CCCC(C[C]=O)C(=O)O + [H]	89.4
C-H	C=C[CH]CC(CC=O)C(=O)O + [H]	86.0
C-C	[CH2]C(CCC=C)C(=O)O + [CH]=O	84.3
C-C	[CH2]CC=C + O=CC[CH]C(=O)O	82.8
C-C	C=CCC[CH]C(=O)O + [CH2]C=O	75.3
C-C	[CH2]C=C + [CH2]C(CC=O)C(=O)O	74.2

## CC#CC(CC=O)CC(N)=O

bond	radicals formed	bond dissociation enthalpy (kcal/mol)
C-C	[CH3] + [C]#CC(CC=O)CC(N)=O	126.1
C-C	[C]#CC + NC(=O)C[CH]CC=O	121.7
N-H	CC#CC(CC=O)CC([NH])=O + [H]	113.6
C-N	CC#CC(C[C]=O)CC=O + [NH2]	99.9
C-H	CC#CC([CH]C(N)=O)CC=O + [H]	96.5
C-H	CC#CC([CH]C=O)CC(N)=O + [H]	92.4
C-H	[CH2]C#CC(CC=O)CC(N)=O + [H]	91.3
C-H	CC#CC(C[C]=O)CC(N)=O + [H]	89.9
C-C	[CH2]C(C#CC)CC=O + N[C]=O	89.4
C-H	CC#C[C](CC=O)CC(N)=O + [H]	87.1
C-C	[CH2]C(C#CC)CC(N)=O + [CH]=O	85.5
C-C	CC#C[CH]CC=O + [CH2]C(N)=O	75.9
C-C	CC#C[CH]CC(N)=O + [CH2]C=O	71.3

## CC#CC(CC=O)CCC(=O)O

bond	radicals formed	bond dissociation enthalpy (kcal/mol)
C-C	[CH3] + [C]#CC(CC=O)CCC(=O)O	125.7
C-C	[C]#CC + O=CC[CH]CCC(=O)O	123.4
O-H	CC#CC(CC=O)CCC([O])=O + [H]	109.6
C-O	CC#CC(CC=O)CC[C]=O + [OH]	109.4
C-H	CC#CC([CH]CC(=O)O)CC=O + [H]	100.7
C-H	CC#CC(C[CH]C(=O)O)CC=O + [H]	94.4
C-C	[CH2]CC(C#CC)CC=O + O=[C]O	93.6
C-H	CC#CC([CH]C=O)CCC(=O)O + [H]	91.8
C-H	[CH2]C#CC(CC=O)CCC(=O)O + [H]	91.4
C-H	CC#CC(C[C]=O)CCC(=O)O + [H]	89.4
C-C	[CH2]C(C#CC)CC=O + [CH2]C(=O)O	87.7
C-H	CC#C[C](CC=O)CCC(=O)O + [H]	86.5
C-C	[CH2]C(C#CC)CCC(=O)O + [CH]=O	84.2
C-C	CC#C[CH]CC=O + [CH2]CC(=O)O	78.6
C-C	CC#C[CH]CCC(=O)O + [CH2]C=O	71.1

## CC#CCC(CC=O)C(C)(C)C

bond	radicals formed	bond dissociation enthalpy (kcal/mol)
C-C	[CH3] + [C]#CCC(CC=O)C(C)(C)C	126.1
C-C	[C]#CC + [CH2]C(CC=O)C(C)(C)C	124.6
C-H	[CH2]C(C)(C)C(CC#CC)CC=O + [H]	101.4
C-H	CC#CC[C](CC=O)C(C)(C)C + [H]	97.2
C-H	[CH2]C#CCC(CC=O)C(C)(C)C + [H]	90.7
C-H	CC#CCC([CH]C=O)C(C)(C)C + [H]	89.8
C-H	CC#CCC(C[C]=O)C(C)(C)C + [H]	89.3
C-H	CC#C[CH]C(CC=O)C(C)(C)C + [H]	88.4
C-C	CC#CCC(CC=O)[C](C)C + [CH3]	84.7
C-C	CC#CC[CH]CC=O + C[C](C)C	83.6
C-C	[CH2]C(CC#CC)C(C)(C)C + [CH]=O	83.5
C-C	CC#CC[CH]C(C)(C)C + [CH2]C=O	80.9
C-C	[CH2]C#CC + CC(C)(C)[CH]CC=O	75.5

## CC(=O)C(C)CC=O

bond	radicals formed	bond dissociation enthalpy (kcal/mol)
C-H	[CH2]C(CC=O)C(C)=O + [H]	101.4
C-H	[CH2]C(=O)C(C)CC=O + [H]	96.7
C-H	CC(=O)C(C)[CH]C=O + [H]	91.8
C-H	C[C](CC=O)C(C)=O + [H]	90.2
C-H	CC(=O)C(C)C[C]=O + [H]	90.2
C-C	[CH2]C(C)C(C)=O + [CH]=O	86.2
C-C	[CH3] + CC([C]=O)CC=O	86.0
C-C	C[C]=O + C[CH]CC=O	83.4
C-C	CC(=O)[CH]CC=O + [CH3]	82.6
C-C	C[CH]C(C)=O + [CH2]C=O	74.8

## CC(=O)CC(CC=O)CC(=O)O

bond	radicals formed	bond dissociation enthalpy (kcal/mol)
O-H	CC(=O)CC(CC=O)CC([O])=O + [H]	110.2
C-O	CC(=O)CC(C[C]=O)CC=O + [OH]	109.6
C-H	CC(=O)C[C](CC=O)CC(=O)O + [H]	96.9
C-H	[CH2]C(=O)CC(CC=O)CC(=O)O + [H]	96.3
C-H	CC(=O)CC([CH]C(=O)O)CC=O + [H]	94.4
C-C	[CH2]C(CC=O)CC(C)=O + O=[C]O	94.3
C-H	CC(=O)[CH]C(CC=O)CC(=O)O + [H]	92.6
C-H	CC(=O)CC([CH]C=O)CC(=O)O + [H]	91.4
C-H	CC(=O)CC(C[C]=O)CC(=O)O + [H]	89.5
C-C	[CH3] + O=[C]CC(CC=O)CC(=O)O	85.3
C-C	CC(=O)C[CH]CC=O + [CH2]C(=O)O	85.2
C-C	C[C]=O + [CH2]C(CC=O)CC(=O)O	85.0
C-C	[CH2]C(CC(C)=O)CC(=O)O + [CH]=O	84.3
C-C	[CH2]C(C)=O + O=CC[CH]CC(=O)O	83.9
C-C	CC(=O)C[CH]CC(=O)O + [CH2]C=O	82.3

## CC(=O)CC(CC=O)COC(F)(F)F

bond	radicals formed	bond dissociation enthalpy (kcal/mol)
C-F	CC(=O)CC(CC=O)CO[C](F)F + [F]	128.3
C-O	CC(=O)CC(C[O])CC=O + F[C](F)F	104.8
C-O	[CH2]C(CC=O)CC(C)=O + [O]C(F)(F)F	101.0
C-H	CC(=O)CC([CH]OC(F)(F)F)CC=O + [H]	99.9
C-H	CC(=O)C[C](CC=O)COC(F)(F)F + [H]	98.3
C-H	[CH2]C(=O)CC(CC=O)COC(F)(F)F + [H]	96.5
C-H	CC(=O)[CH]C(CC=O)COC(F)(F)F + [H]	94.0
C-H	CC(=O)CC([CH]C=O)COC(F)(F)F + [H]	91.5
C-C	CC(=O)C[CH]CC=O + [CH2]OC(F)(F)F	90.5
C-H	CC(=O)CC(C[C]=O)COC(F)(F)F + [H]	89.8
C-C	[CH3] + O=[C]CC(CC=O)COC(F)(F)F	85.6
C-C	C[C]=O + [CH2]C(CC=O)COC(F)(F)F	85.2
C-C	[CH2]C(C)=O + O=CC[CH]COC(F)(F)F	85.1
C-C	[CH2]C(COC(F)(F)F)CC(C)=O + [CH]=O	84.4
C-C	CC(=O)C[CH]COC(F)(F)F + [CH2]C=O	83.4